Computed conformers (isolated molecules, atoms numbered as in the SMILES, hydrogens last, from a machine-learned potential, ±0.1 kcal/mol):

**CC[C@@H](C)CC(=O)OC**

{"conformer": "1", "shape": "C1-C2-C3-C4 63°; C2-C3-C5-C6 68°; C3-C5-C6-O7 20°; C5-C6-O8-C9 -177°", "relative_energy_kcal_per_mol": 0.00}
{"conformer": "2", "shape": "C1-C2-C3-C4 61°; C2-C3-C5-C6 168°; C3-C5-C6-O7 -20°; C5-C6-O8-C9 177°", "relative_energy_kcal_per_mol": 0.02}
{"conformer": "3", "shape": "C1-C2-C3-C4 174°; C2-C3-C5-C6 -179°; C3-C5-C6-O7 114°; C5-C6-O8-C9 179°", "relative_energy_kcal_per_mol": 0.37}
{"conformer": "4", "shape": "C1-C2-C3-C4 179°; C2-C3-C5-C6 80°; C3-C5-C6-O7 38°; C5-C6-O8-C9 -178°", "relative_energy_kcal_per_mol": 0.38}
{"conformer": "5", "shape": "C1-C2-C3-C4 -64°; C2-C3-C5-C6 58°; C3-C5-C6-O7 62°; C5-C6-O8-C9 178°", "relative_energy_kcal_per_mol": 0.59}

**CSc1ccc2cncnc2c1C#CC1(C(F)(F)F)CC1**

{"conformer": "1", "shape": "C1-S2-C3-C4 119°; C14-C15-C16-F17 59°", "relative_energy_kcal_per_mol": 0.00}
{"conformer": "2", "shape": "C1-S2-C3-C4 -125°; C14-C15-C16-F17 61°", "relative_energy_kcal_per_mol": 0.06}
{"conformer": "3", "shape": "C1-S2-C3-C4 118°; C14-C15-C16-F17 -179°", "relative_energy_kcal_per_mol": 0.98}

**N#CCCC(=O)OCc1ccc(F)cc1**

{"conformer": "1", "shape": "C2-C3-C4-C5 179°; C3-C4-C5-O6 -5°; C4-C5-O7-C8 176°; C5-O7-C8-C9 -83°; O7-C8-C9-C10 99°", "relative_energy_kcal_per_mol": 0.00}
{"conformer": "2", "shape": "C2-C3-C4-C5 -69°; C3-C4-C5-O6 -18°; C4-C5-O7-C8 -179°; C5-O7-C8-C9 88°; O7-C8-C9-C10 89°", "relative_energy_kcal_per_mol": 0.60}
{"conformer": "3", "shape": "C2-C3-C4-C5 180°; C3-C4-C5-O6 0°; C4-C5-O7-C8 180°; C5-O7-C8-C9 -180°; O7-C8-C9-C10 90°", "relative_energy_kcal_per_mol": 0.87}
{"conformer": "4", "shape": "C2-C3-C4-C5 -57°; C3-C4-C5-O6 155°; C4-C5-O7-C8 175°; C5-O7-C8-C9 -166°; O7-C8-C9-C10 62°", "relative_energy_kcal_per_mol": 1.05}
{"conformer": "5", "shape": "C2-C3-C4-C5 -69°; C3-C4-C5-O6 -29°; C4-C5-O7-C8 180°; C5-O7-C8-C9 178°; O7-C8-C9-C10 98°", "relative_energy_kcal_per_mol": 1.30}

**C=C[C@@H](O/C=C/N)C1CC1**

{"conformer": "1", "shape": "C1-C2-C3-O4 136°; C2-C3-O4-C5 -73°; C3-O4-C5-C6 -2°; C5-C6-N7-H17 -7°; C2-C3-C8-C9 155°", "relative_energy_kcal_per_mol": 0.00}
{"conformer": "2", "shape": "C1-C2-C3-O4 123°; C2-C3-O4-C5 -69°; C3-O4-C5-C6 -133°; C5-C6-N7-H17 14°; C2-C3-C8-C9 155°", "relative_energy_kcal_per_mol": 0.02}
{"conformer": "3", "shape": "C1-C2-C3-O4 1°; C2-C3-O4-C5 -167°; C3-O4-C5-C6 -133°; C5-C6-N7-H17 138°; C2-C3-C8-C9 81°", "relative_energy_kcal_per_mol": 0.19}
{"conformer": "4", "shape": "C1-C2-C3-O4 145°; C2-C3-O4-C5 -73°; C3-O4-C5-C6 0°; C5-C6-N7-H17 -7°; C2-C3-C8-C9 41°", "relative_energy_kcal_per_mol": 0.54}
{"conformer": "5", "shape": "C1-C2-C3-O4 -136°; C2-C3-O4-C5 67°; C3-O4-C5-C6 131°; C5-C6-N7-H17 -15°; C2-C3-C8-C9 158°", "relative_energy_kcal_per_mol": 0.75}

**COC[C@@H](C)NC(=O)n1ccc(CCO)n1**

{"conformer": "1", "shape": "C1-O2-C3-C4 -176°; O2-C3-C4-C5 -59°; C3-C4-N6-C7 82°; C4-N6-C7-O8 7°; N6-C7-N9-C10 179°; hydrogen bond O15-H···N16 2.13 Å", "relative_energy_kcal_per_mol": 0.00}
{"conformer": "2", "shape": "C1-O2-C3-C4 -178°; O2-C3-C4-C5 -65°; C3-C4-N6-C7 151°; C4-N6-C7-O8 -6°; N6-C7-N9-C10 178°", "relative_energy_kcal_per_mol": 1.45}
{"conformer": "3", "shape": "C1-O2-C3-C4 -175°; O2-C3-C4-C5 -59°; C3-C4-N6-C7 87°; C4-N6-C7-O8 8°; N6-C7-N9-C10 -178°", "relative_energy_kcal_per_mol": 1.62}
{"conformer": "4", "shape": "C1-O2-C3-C4 175°; O2-C3-C4-C5 63°; C3-C4-N6-C7 79°; C4-N6-C7-O8 -1°; N6-C7-N9-C10 179°", "relative_energy_kcal_per_mol": 2.39}
{"conformer": "5", "shape": "C1-O2-C3-C4 178°; O2-C3-C4-C5 177°; C3-C4-N6-C7 108°; C4-N6-C7-O8 11°; N6-C7-N9-C10 -179°", "relative_energy_kcal_per_mol": 2.64}

**O=C(O)[C@@H](Nc1ccco1)c1ccc(F)cc1**

{"conformer": "1", "shape": "O1-C2-O3-H18 -1°; O1-C2-C4-N5 1°; C2-C4-N5-C6 -156°; C4-N5-C6-C7 -19°; C2-C4-C11-C12 91°", "relative_energy_kcal_per_mol": 0.00}
{"conformer": "2", "shape": "O1-C2-O3-H18 -2°; O1-C2-C4-N5 -26°; C2-C4-N5-C6 175°; C4-N5-C6-C7 14°; C2-C4-C11-C12 99°", "relative_energy_kcal_per_mol": 0.64}
{"conformer": "3", "shape": "O1-C2-O3-H18 -1°; O1-C2-C4-N5 -1°; C2-C4-N5-C6 -148°; C4-N5-C6-C7 151°; C2-C4-C11-C12 90°", "relative_energy_kcal_per_mol": 1.67}
{"conformer": "4", "shape": "O1-C2-O3-H18 0°; O1-C2-C4-N5 142°; C2-C4-N5-C6 -69°; C4-N5-C6-C7 10°; C2-C4-C11-C12 102°", "relative_energy_kcal_per_mol": 2.16}
{"conformer": "5", "shape": "O1-C2-O3-H18 -175°; O1-C2-C4-N5 159°; C2-C4-N5-C6 -83°; C4-N5-C6-C7 18°; C2-C4-C11-C12 143°", "relative_energy_kcal_per_mol": 2.20}